Calculated forces (eV/Å, ±0.009) and positions (Å), distorted molecules. Atoms in the order of the SMILES, hydrogens last

CN(C)[C@@H]1N[C@@H]1[N+](=O)[O-]

Energy above the relaxed shape: 4.073 eV

18
forces, positions
C -6.558 1.457 -0.457 0.589 -0.732 1.855
N 0.186 4.771 9.064 -0.054 -0.480 0.395
C -4.603 -5.435 -3.781 -0.376 -1.609 -0.154
C 7.420 -9.129 -3.944 0.722 0.399 -0.211
N 1.379 9.799 9.829 0.930 1.673 -0.147
C -6.361 -1.563 -10.063 0.340 1.301 -1.188
N 3.059 -1.044 -2.736 -1.278 1.315 -1.316
O -2.027 1.785 2.704 -1.850 1.965 -0.534
O 0.463 0.124 0.681 -1.753 0.750 -2.302
H 1.419 0.874 -1.250 -0.239 -1.249 2.494
H 0.173 0.522 -0.191 0.827 0.184 2.361
H 3.588 -2.638 -0.567 1.360 -1.347 1.775
H 0.976 -0.558 1.892 -0.876 -1.421 -1.207
H 1.474 1.136 -1.226 -1.174 -2.199 0.485
H 0.933 -1.146 -0.489 0.466 -2.246 -0.273
H -2.621 0.383 1.036 1.877 -0.083 -0.582
H 0.881 0.735 -0.281 0.229 2.064 0.520
H 0.217 -0.070 -0.223 0.671 1.445 -2.198

Bond to hydrogen, length, relaxed length, force on H away from its neighbour:
C1–H10 1.167 1.086 -2.079
C1–H11 1.073 1.087 0.394
C1–H12 0.989 1.099 4.481
C3–H13 1.181 1.089 -2.189
C3–H14 1.180 1.089 -2.228
C3–H15 1.062 1.099 1.481
C4–H16 1.305 1.091 -2.755
N5–H17 1.044 1.020 -0.496
C6–H18 1.073 1.078 0.268

C=C(C)/C=C/P

Energy above the relaxed shape: 2.611 eV

15
forces, positions
C -2.785 -0.184 -9.583 -2.137 -0.544 -0.101
C 5.616 2.437 2.932 -0.960 -0.404 0.263
C 2.561 -2.185 -1.545 -0.664 -0.380 1.733
C 2.761 -0.922 -1.808 0.063 0.029 -0.652
C -1.284 -1.073 -1.467 1.394 0.276 -0.287
P 1.811 1.761 5.729 2.797 0.289 -1.623
H -4.443 -0.964 3.314 -2.967 -0.665 0.378
H 0.463 -0.038 3.247 -2.344 -0.504 -1.332
H -0.714 -0.931 1.475 -1.612 -0.520 2.158
H -2.202 1.302 0.671 0.216 -1.172 1.842
H 0.570 1.171 0.269 -0.285 0.549 2.054
H 0.738 0.661 2.043 -0.235 -0.106 -1.774
H -0.228 0.329 -1.234 1.698 0.169 0.788
H -2.830 1.026 -3.614 2.148 0.652 -2.642
H -0.032 -2.392 -0.427 3.093 1.838 -1.345

Bond to hydrogen, length, relaxed length, force on H away from its neighbour:
C1–H7 0.966 1.079 5.582
C1–H8 1.249 1.082 -3.278
C3–H9 1.048 1.088 1.368
C3–H10 1.189 1.090 -2.436
C3–H11 1.053 1.090 1.320
C4–H12 1.169 1.086 -2.226
C5–H13 1.122 1.085 -1.275
P6–H14 1.261 1.411 4.671
P6–H15 1.601 1.414 -2.394

N#CCC(=O)C[N+](=O)[O-]

Energy above the relaxed shape: 0.493 eV

13
forces, positions
N -0.878 -0.137 2.247 2.126 0.344 -1.614
C 0.971 0.328 -2.008 1.723 0.321 -0.507
C 0.525 -0.601 -0.761 1.192 0.299 0.865
C -0.883 -1.434 2.949 -0.068 -0.542 0.933
O 0.446 0.930 -2.246 -0.361 -1.049 2.031
C 2.722 3.863 -0.270 -0.967 -0.803 -0.264
N -2.121 -2.553 -2.046 -1.326 0.616 -0.871
O 0.151 0.464 -0.177 -1.182 1.596 -0.186
O 1.574 0.789 2.598 -1.906 0.516 -2.001
H -0.060 0.216 0.149 0.958 1.311 1.164
H -0.497 0.227 -0.231 1.951 -0.135 1.541
H -2.252 -1.211 0.566 -1.840 -1.248 0.011
H 0.303 -0.881 -0.770 -0.420 -1.235 -1.059

Bond to hydrogen, length, relaxed length, force on H away from its neighbour:
C3–H10 1.081 1.088 0.256
C3–H11 1.105 1.087 -0.572
C6–H12 1.018 1.085 2.614
C6–H13 1.057 1.089 1.096

O=P(O)(O)CC(F)F

Energy above the relaxed shape: 4.877 eV

13
forces, positions
O -0.957 1.713 -7.167 1.142 0.273 1.676
P 1.503 0.394 9.718 0.764 0.685 0.046
O -9.660 -15.842 -6.714 0.691 2.197 -0.326
O 0.702 -1.658 -0.357 1.751 0.218 -1.044
C -0.325 2.557 -2.646 -0.879 0.077 -0.092
C -5.519 2.282 -13.359 -0.901 -1.327 0.410
F 1.718 -0.191 1.094 -2.273 -1.705 0.077
F 1.001 -1.243 0.055 -0.147 -2.041 -0.412
H 9.104 15.556 6.607 1.043 2.839 -0.080
H 0.107 0.342 -0.510 2.081 -0.651 -0.741
H 1.069 -0.621 -0.789 -1.605 0.722 0.489
H -0.730 -1.402 2.900 -0.991 0.294 -1.303
H 1.988 -1.888 11.168 -0.758 -1.451 1.286

Bond to hydrogen, length, relaxed length, force on H away from its neighbour:
O3–H9 0.772 0.962 19.183
O4–H10 0.978 0.963 -0.426
C5–H11 1.132 1.090 -1.445
C5–H12 1.235 1.088 -3.023
C6–H13 0.896 1.087 11.495

Fc1ccc(C/C=C\c2cccs2)cc1

Energy above the relaxed shape: 0.518 eV

26
forces, positions
F 0.309 -0.370 0.121 -1.820 -4.580 -0.114
C -0.370 0.010 -0.095 -1.669 -3.252 -0.047
C 0.542 -3.192 0.254 -0.654 -2.693 0.719
C 2.175 1.672 1.322 -0.565 -1.347 0.762
C -1.003 0.174 0.430 -1.421 -0.518 0.074
C -0.916 0.566 -1.491 -1.296 0.977 0.127
C 3.339 0.726 0.904 -0.661 1.538 1.303
C -1.416 -0.239 0.409 0.672 1.904 1.416
C -1.021 1.319 1.862 1.696 1.803 0.363
C 1.056 -2.047 -2.149 1.777 0.992 -0.686
C -1.744 0.416 1.083 2.994 1.195 -1.477
C 1.167 1.050 0.444 3.704 2.243 -1.014
S 0.674 0.055 -0.377 2.983 2.932 0.407
C -0.558 0.023 -1.626 -2.496 -1.099 -0.582
C 0.244 0.876 0.784 -2.601 -2.493 -0.724
H -1.025 1.217 -0.675 0.059 -3.404 1.246
H -0.891 -0.301 -0.722 0.258 -0.907 1.384
H -0.126 0.013 0.163 -0.748 1.300 -0.770
H 0.424 -0.426 -0.053 -2.304 1.437 0.043
H -0.576 0.097 0.556 -1.223 1.635 2.199
H -0.336 -0.397 -0.997 1.008 2.330 2.395
H 0.329 0.451 0.023 1.093 0.155 -0.863
H 0.262 -0.679 -0.821 3.233 0.666 -2.352
H -0.908 -0.462 0.230 4.658 2.673 -1.380
H 0.479 -0.549 0.629 -3.202 -0.447 -1.143
H -0.111 -0.002 -0.209 -3.415 -2.977 -1.230

Bond to hydrogen, length, relaxed length, force on H away from its neighbour:
C3–H16 1.136 1.079 -1.717
C4–H17 1.122 1.082 -1.172
C6–H18 1.100 1.092 -0.192
C6–H19 1.111 1.092 -0.557
C7–H20 1.062 1.084 0.783
C8–H21 1.119 1.084 -1.124
C10–H22 1.095 1.078 -0.554
C11–H23 1.050 1.079 1.086
C12–H24 1.109 1.077 -1.037
C14–H25 1.113 1.083 -0.943
C15–H26 1.074 1.081 0.184

C#CCCC(=O)O[C@@H](C)CS(C)(=O)=O

Energy above the relaxed shape: 11.297 eV

28
forces, positions
C 1.467 1.938 0.471 4.994 0.912 2.403
C -1.494 -0.954 -0.031 4.028 0.563 1.758
C 12.495 -9.756 -0.090 2.705 -0.088 1.292
C -7.733 1.369 -5.755 1.682 0.710 1.316
C 2.992 3.620 2.119 0.276 -0.300 0.839
O 0.481 0.938 -0.230 0.127 -1.490 0.674
O -1.910 -3.908 -2.754 -0.611 0.684 0.995
C -1.125 14.729 2.805 -1.946 -0.153 0.093
C -3.067 -6.766 -3.345 -2.957 0.565 1.023
C -2.658 -3.413 -4.617 -1.891 0.611 -1.145
S 9.847 1.247 4.841 -0.788 0.060 -2.426
C -14.458 4.964 15.289 -0.629 -1.831 -2.517
O -2.646 1.400 -4.422 -1.064 0.608 -3.654
O -5.030 -3.117 -0.979 0.647 0.692 -1.926
H -1.408 -1.533 -0.754 5.809 1.570 2.830
H -1.616 2.117 3.039 3.071 -0.683 0.154
H -1.036 3.187 -1.818 2.788 -1.176 2.013
H -0.385 -0.633 0.396 1.756 1.523 0.559
H -0.998 1.555 4.120 1.229 1.051 2.125
H 1.422 -8.672 0.854 -1.755 -1.039 0.260
H 1.916 0.915 2.227 -3.992 0.093 0.432
H -0.440 0.373 0.595 -2.831 0.141 1.997
H 0.439 3.237 -0.078 -3.163 1.540 0.865
H 0.941 1.004 1.427 -2.835 0.202 -1.767
H 0.214 0.105 1.169 -1.914 1.679 -1.352
H 11.069 -2.360 -10.956 -0.020 -1.917 -3.113
H 2.433 -0.564 -0.513 -1.776 -2.027 -2.635
H 0.289 -1.017 -3.007 -0.425 -1.878 -1.326

Bond to hydrogen, length, relaxed length, force on H away from its neighbour:
C1–H15 1.131 1.061 -2.191
C3–H16 1.335 1.089 -3.976
C3–H17 1.308 1.089 -3.719
C4–H18 1.113 1.089 -0.757
C4–H19 0.988 1.091 4.368
C8–H20 0.922 1.089 8.786
C9–H21 1.282 1.089 -2.911
C9–H22 1.070 1.088 0.342
C9–H23 1.009 1.089 3.051
C10–H24 1.202 1.090 -1.819
C10–H25 1.088 1.091 -0.124
C12–H26 0.856 1.088 15.732
C12–H27 1.170 1.087 -2.240
C12–H28 1.209 1.087 -2.873